# Conformers (computed, isolated molecules, atoms numbered as in the SMILES, hydrogens last, ±0.1 kcal/mol)

## CO[C@H]1CN(P(C)C)C[C@]1(/C=N/O)C(C)C

| conformer | shape | relative energy (kcal/mol) |
| --- | --- | --- |
| 1 | C1-O2-C3-C4 69°; C4-N5-P6-C7 -161°; C9-C10-C11-N12 -13°; C11-N12-O13-H32 -180°; C9-C10-C14-C15 58° | 0.00 |
| 2 | C1-O2-C3-C4 69°; C4-N5-P6-C7 99°; C9-C10-C11-N12 -7°; C11-N12-O13-H32 180°; C9-C10-C14-C15 54° | 0.03 |
| 3 | C1-O2-C3-C4 67°; C4-N5-P6-C7 42°; C9-C10-C11-N12 -10°; C11-N12-O13-H32 179°; C9-C10-C14-C15 58° | 0.16 |
| 4 | C1-O2-C3-C4 160°; C4-N5-P6-C7 -39°; C9-C10-C11-N12 -132°; C11-N12-O13-H32 -179°; C9-C10-C14-C15 -175° | 2.56 |

## CO[C@H]1CN(P(C)C)C[C@@]1(/C=N/O)C(C)C

| conformer | shape | relative energy (kcal/mol) |
| --- | --- | --- |
| 1 | C1-O2-C3-C4 82°; C4-N5-P6-C7 -53°; C9-C10-C11-N12 -137°; C11-N12-O13-H32 -180°; C9-C10-C14-C15 -65° | 0.00 |
| 2 | C1-O2-C3-C4 78°; C4-N5-P6-C7 152°; C9-C10-C11-N12 12°; C11-N12-O13-H32 180°; C9-C10-C14-C15 -62° | 0.54 |
| 3 | C1-O2-C3-C4 82°; C4-N5-P6-C7 49°; C9-C10-C11-N12 -133°; C11-N12-O13-H32 -179°; C9-C10-C14-C15 162° | 2.20 |

## CO[C@H]1CN(P(C)C)C[C@@]1(/C=N\O)C(C)C

| conformer | shape | relative energy (kcal/mol) |
| --- | --- | --- |
| 1 | C1-O2-C3-C4 83°; C4-N5-P6-C7 49°; C9-C10-C11-N12 -149°; C11-N12-O13-H32 180°; C9-C10-C14-C15 -62° | 0.00 |
| 2 | C1-O2-C3-C4 84°; C4-N5-P6-C7 105°; C9-C10-C11-N12 -150°; C11-N12-O13-H32 179°; C9-C10-C14-C15 172° | 0.30 |
| 3 | C1-O2-C3-C4 68°; C4-N5-P6-C7 -51°; C9-C10-C11-N12 39°; C11-N12-O13-H32 -179°; C9-C10-C14-C15 -40° | 2.16 |
| 4 | C1-O2-C3-C4 142°; C4-N5-P6-C7 -61°; C9-C10-C11-N12 -175°; C11-N12-O13-H32 180°; C9-C10-C14-C15 -79° | 2.17 |
| 5 | C1-O2-C3-C4 83°; C4-N5-P6-C7 49°; C9-C10-C11-N12 -142°; C11-N12-O13-H32 180°; C9-C10-C14-C15 162° | 2.72 |

## CO[C@H]1CN[C@H]([C@H](N)OCS(N)(=O)=O)OC1

| conformer | shape | relative energy (kcal/mol) |
| --- | --- | --- |
| 1 | C1-O2-C3-C4 75°; N5-C6-C7-N8 -176°; C6-C7-N8-H26 -54°; C6-C7-O9-C10 -141°; C7-O9-C10-S11 84°; O2 on C3 equatorial; C7 on C6 equatorial; hydrogen bond N12-H···N5 2.15 Å | 0.00 |
| 2 | C1-O2-C3-C4 76°; N5-C6-C7-N8 174°; C6-C7-N8-H26 48°; C6-C7-O9-C10 -132°; C7-O9-C10-S11 89°; O2 on C3 equatorial; C7 on C6 equatorial; hydrogen bond N5-H···O14 2.26 Å; hydrogen bond N12-H···N5 2.14 Å | 4.54 |
| 3 | C1-O2-C3-C4 72°; N5-C6-C7-N8 -178°; C6-C7-N8-H26 -53°; C6-C7-O9-C10 -156°; C7-O9-C10-S11 92°; O2 on C3 equatorial; C7 on C6 equatorial | 5.90 |
| 4 | C1-O2-C3-C4 -54°; N5-C6-C7-N8 60°; C6-C7-N8-H26 -17°; C6-C7-O9-C10 -138°; C7-O9-C10-S11 -64°; O2 on C3 equatorial; C7 on C6 equatorial; hydrogen bond N12-H···N8 2.26 Å | 6.27 |
| 5 | C1-O2-C3-C4 180°; N5-C6-C7-N8 -175°; C6-C7-N8-H26 63°; C6-C7-O9-C10 -142°; C7-O9-C10-S11 84°; hydrogen bond N12-H···N5 2.22 Å | 6.36 |

## CO[C@H]1CN[C@@H]([C@H](N)OCS(N)(=O)=O)OC1

| conformer | shape | relative energy (kcal/mol) |
| --- | --- | --- |
| 1 | C1-O2-C3-C4 177°; N5-C6-C7-N8 174°; C6-C7-N8-H26 -30°; C6-C7-O9-C10 -173°; C7-O9-C10-S11 -161°; O2 on C3 axial; C7 on C6 equatorial | 0.00 |
| 2 | C1-O2-C3-C4 -54°; N5-C6-C7-N8 178°; C6-C7-N8-H26 -43°; C6-C7-O9-C10 -141°; C7-O9-C10-S11 85°; O2 on C3 axial; C7 on C6 equatorial; hydrogen bond N12-H···N5 2.16 Å | 1.60 |
| 3 | C1-O2-C3-C4 176°; N5-C6-C7-N8 58°; C6-C7-N8-H26 36°; C6-C7-O9-C10 158°; C7-O9-C10-S11 69°; O2 on C3 axial; C7 on C6 equatorial | 2.02 |
| 4 | C1-O2-C3-C4 -178°; N5-C6-C7-N8 32°; C6-C7-N8-H26 174°; C6-C7-O9-C10 64°; C7-O9-C10-S11 177°; O2 on C3 axial; C7 on C6 equatorial | 3.13 |
| 5 | C1-O2-C3-C4 177°; N5-C6-C7-N8 63°; C6-C7-N8-H26 60°; C6-C7-O9-C10 -54°; C7-O9-C10-S11 -70°; O2 on C3 axial; C7 on C6 equatorial | 3.93 |

## CO[C@H]1CN[C@H](Cc2ccccc2)[C@H](NOC(F)(F)F)[C@H](C)C1

| conformer | shape | relative energy (kcal/mol) |
| --- | --- | --- |
| 1 | C1-O2-C3-C4 166°; N5-C6-C7-C8 176°; C6-C7-C8-C9 -76°; C6-C14-N15-O16 -172°; C14-N15-O16-C17 -121° | 0.00 |
| 2 | C1-O2-C3-C4 157°; N5-C6-C7-C8 178°; C6-C7-C8-C9 -58°; C6-C14-N15-O16 -45°; C14-N15-O16-C17 -148° | 2.16 |
| 3 | C1-O2-C3-C4 167°; N5-C6-C7-C8 -62°; C6-C7-C8-C9 -102°; C6-C14-N15-O16 -170°; C14-N15-O16-C17 -120° | 4.42 |
| 4 | C1-O2-C3-C4 83°; N5-C6-C7-C8 -57°; C6-C7-C8-C9 -97°; C6-C14-N15-O16 -167°; C14-N15-O16-C17 -119° | 4.58 |
| 5 | C1-O2-C3-C4 80°; N5-C6-C7-C8 56°; C6-C7-C8-C9 -107°; C6-C14-N15-O16 50°; C14-N15-O16-C17 123° | 4.73 |